**Enthalpies of isomers of C8H9NO4, computed (gas phase, 298.15 K, ±0.2 kcal/mol)**

isomer,relative enthalpy (kcal/mol)
CC#CCC(=O)O/N=C\OC(C)=O,0.0
CC#CCC(=O)O/N=C/OC(C)=O,1.3